# Calculated molecules in contact (gas phase, best geometry found, against the relaxed molecules far apart, from a machine-learned potential, ±0.1 kcal/mol)

pair: binding energy (kcal/mol); closest contact
N#C/C=C/C=O with acetylene (C#C): 3.3; O···H 2.29 Å
water (O) with fluorobenzene (Fc1ccccc1): 3.6; H···F 2.09 Å
N/C=C/C=C/[SiH3] with ethylene oxide (C1CO1): 5.6; H···O 2.06 Å
NCC(=O)S with aniline (Nc1ccccc1): 6.2; N···H 2.26 Å